Computed enthalpies of isomers (gas phase, 298.15 K, machine-learned potential, ±1 kJ/mol)

C12H18O2:

| isomer | ΔH relative to the lowest isomer listed (kJ/mol) |
| --- | --- |
| O=C1OC[C@@H](C2CCC2)[C@@H]1C1CCC1 | 0.0 |
| O=C1OC[C@@H](C2CCC2)[C@H]1C1CCC1 | 2.5 |

C3H7NO3:

| isomer | ΔH relative to the lowest isomer listed (kJ/mol) |
| --- | --- |
| C[C@@](N)(O)C(=O)O | 0.0 |
| NC[C@@H](O)C(=O)O | 26.6 |

C3H7FO:

| isomer | ΔH relative to the lowest isomer listed (kJ/mol) |
| --- | --- |
| CC[C@@H](O)F | 0.0 |
| COCCF | 97.0 |